Computed enthalpies of isomers of C10H9ClO2 (gas phase, 298.15 K, machine-learned potential, ±2 kJ/mol)

isomer,ΔH relative to the lowest isomer listed (kJ/mol)
C=CCOC(=O)c1cccc(Cl)c1,50
C#CCC(O)(O)c1ccc(Cl)cc1,157
CC(=O)/C=C(\O)c1ccc(Cl)cc1,1
O=C(O)/C=C/Cc1ccc(Cl)cc1,0
Clc1ccc([C@@H]2C=CCOO2)cc1,338